## Conformers (computed, gas phase, atoms numbered as in the SMILES, hydrogens last, from a machine-learned potential, ±0.004 eV)

### N#C[C@H](N)CCl

| conformer | shape | relative energy (eV) |
| --- | --- | --- |
| 1 | C2-C3-N4-H8 56°; C2-C3-C5-Cl6 65° | 0.000 |
| 2 | C2-C3-N4-H8 179°; C2-C3-C5-Cl6 -175° | 0.032 |
| 3 | C2-C3-N4-H8 67°; C2-C3-C5-Cl6 -60° | 0.039 |
| 4 | C2-C3-N4-H8 -53°; C2-C3-C5-Cl6 -169° | 0.074 |
| 5 | C2-C3-N4-H8 -67°; C2-C3-C5-Cl6 66° | 0.078 |

### C[C@H](C/N=N/[C@@]12CCCCCC[C@@H]1NCS2)c1nsc([N+](=O)[O-])n1

| conformer | shape | relative energy (eV) |
| --- | --- | --- |
| 1 | C1-C2-C3-N4 -177°; C2-C3-N4-N5 137°; N4-N5-C6-C7 28°; C1-C2-C17-N18 -97°; S19-C20-N21-O22 -177° | 0.000 |
| 2 | C1-C2-C3-N4 -171°; C2-C3-N4-N5 -80°; N4-N5-C6-C7 167°; C1-C2-C17-N18 -113°; S19-C20-N21-O22 2°; hydrogen bond N14-H···N4 2.15 Å | 0.093 |
| 3 | C1-C2-C3-N4 69°; C2-C3-N4-N5 -115°; N4-N5-C6-C7 32°; C1-C2-C17-N18 119°; S19-C20-N21-O22 2° | 0.106 |
| 4 | C1-C2-C3-N4 -82°; C2-C3-N4-N5 105°; N4-N5-C6-C7 148°; C1-C2-C17-N18 -166°; S19-C20-N21-O22 176° | 0.146 |
| 5 | C1-C2-C3-N4 -166°; C2-C3-N4-N5 -161°; N4-N5-C6-C7 -133°; C1-C2-C17-N18 -100°; S19-C20-N21-O22 8°; hydrogen bond N14-H···N4 2.29 Å | 0.158 |